## Computed bond dissociation enthalpy by substituent (isolated molecules, 298.15 K, machine-learned potential, ±0.6 kcal/mol)

substituent,molecule,product,bond dissociation enthalpy (kcal/mol)
phenyl,CC(C)COC(=O)C(N)c1ccccc1,[CH2]C(C)C + NC(C([O])=O)c1ccccc1,91.1
methoxy,COC(N)C(=O)OCC(C)C,COC(N)C([O])=O + [CH2]C(C)C,91.5
acetoxy,CC(=O)OC(N)C(=O)OCC(C)C,CC(=O)OC(N)C([O])=O + [CH2]C(C)C,92.0
carbamoyl,CC(C)COC(=O)C(N)C(N)=O,[CH2]C(C)C + NC(=O)C(N)C([O])=O,92.1
acetamido,CC(=O)NC(N)C(=O)OCC(C)C,CC(=O)NC(N)C([O])=O + [CH2]C(C)C,92.4
carboxy,CC(C)COC(=O)C(N)C(=O)O,[CH2]C(C)C + NC(C([O])=O)C(=O)O,92.6
methylsulfonyl,CC(C)COC(=O)C(N)S(C)(=O)=O,[CH2]C(C)C + CS(=O)(=O)C(N)C([O])=O,94.5
bromo,CC(C)COC(=O)C(N)Br,[CH2]C(C)C + NC(Br)C([O])=O,94.6